## Calculated electron affinities of radicals (gas phase, 298.15 K, machine-learned potential, ±0.6 kcal/mol)

| radical | anion | electron affinity (kcal/mol) |
| --- | --- | --- |
| CN(C[N+](=O)[O-])C(=O)[CH]N | CN(C[N+](=O)[O-])C(=O)[CH-]N | 32.5 |
| [CH2]S(=O)CC(=O)N(C)C[SiH3] | [CH2-]S(=O)CC(=O)N(C)C[SiH3] | 47.4 |
| CN(C[N+](=O)[O-])C(=O)[CH]Cc1ccccc1 | CN(C[N+](=O)[O-])C(=O)[CH-]Cc1ccccc1 | 51.8 |
| CN(C[N+](=O)[O-])C(=O)[CH]c1ccccc1 | CN(C[N+](=O)[O-])C(=O)[CH-]c1ccccc1 | 54.0 |
| CN(C[SiH3])C(=O)[CH]S(C)=O | CN(C[SiH3])C(=O)[CH-]S(C)=O | 56.7 |
| [CH2]S(=O)(=O)CC(=O)N(C)C[N+](=O)[O-] | [CH2-]S(=O)(=O)CC(=O)N(C)C[N+](=O)[O-] | 63.9 |
| CN(C[N+](=O)[O-])C(=O)[CH]S(C)(=O)=O | CN(C[N+](=O)[O-])C(=O)[CH-]S(C)(=O)=O | 79.8 |